Vibrations, computed (gas phase, harmonic):

**CO[C@H](CCC(N)=O)CC1CC1, C9H17NO2**

Vibrational wavenumbers, cm⁻¹: 22, 26, 48, 63, 85, 92, 163, 174, 188, 235, 245, 292, 312, 370, 429, 455, 486, 515, 535, 628, 647, 780, 785, 801, 839, 845, 892, 923, 951, 975, 1023, 1047, 1068, 1075, 1079, 1099, 1133, 1138, 1154, 1171, 1187, 1203, 1203, 1226, 1239, 1249, 1290, 1312, 1322, 1355, 1397, 1422, 1426, 1432, 1468, 1473, 1475, 1482, 1491, 1503, 1519, 1520, 1627, 1763, 2987, 3000, 3025, 3044, 3054, 3058, 3073, 3098, 3128, 3131, 3140, 3144, 3153, 3226, 3239, 3609, 3750
Zero-point energy: 6.957 eV
Entropy at 298.15 K (vibrations below 60 cm^-1 counted as 60): 499.7 J/(mol K)
Rotational constants (GHz): 1.212, 0.556, 0.435

**CO[C@H](CN)CCF, C5H12FNO**

Vibrational wavenumbers, cm⁻¹: 46, 79, 109, 150, 187, 200, 264, 273, 341, 358, 472, 495, 563, 789, 850, 886, 937, 977, 1053, 1074, 1098, 1118, 1142, 1181, 1190, 1195, 1225, 1254, 1271, 1322, 1346, 1400, 1418, 1426, 1444, 1467, 1485, 1501, 1505, 1521, 1530, 1650, 2982, 3010, 3038, 3052, 3069, 3074, 3077, 3093, 3126, 3135, 3506, 3592
Zero-point energy: 4.807 eV
Entropy at 298.15 K (vibrations below 60 cm^-1 counted as 60): 405.1 J/(mol K)
Rotational constants (GHz): 3.010, 1.257, 1.031